## Geometry, computed (isolated molecules, Å, at the energy minimum)

34
C11H17ClO4S
H 0.1410 -0.4267 -1.7252
C 0.5645 -1.2679 1.0819
C 0.8482 0.5214 2.7725
Cl 0.2856 -2.0179 3.6830
H -0.0404 1.2820 -1.3636
C -0.5992 -0.2608 1.0061
S -1.3191 2.1469 2.0675
C 1.1233 -0.9711 2.4911
H 3.7363 -1.7857 -1.3352
O 1.7336 -2.0098 -0.8308
H -1.8968 -0.9966 -0.5257
H 2.5952 -0.9179 -2.3744
H 2.6939 -2.7006 -2.4628
C 0.0020 1.0133 1.5921
O 2.4260 -0.0900 0.1029
H -1.3297 -0.6211 1.7372
H -2.9016 1.4579 -1.9495
C -2.0897 2.1292 0.4306
H -3.0016 2.7155 0.5055
O -2.4738 0.8454 -0.0163
H -0.8331 0.6324 -3.6377
H 0.3100 0.6253 3.7128
H 1.7809 1.0747 2.8474
H -1.4166 2.6039 -0.2843
H -2.0149 -0.4569 -2.9149
C 1.6691 -1.0298 0.0821
O -2.3544 1.5795 -2.7311
C -0.5926 0.3551 -1.5224
H 0.6406 1.5072 0.8607
H 2.1750 -1.2233 2.5748
C -1.4652 0.4799 -2.7648
C 2.7630 -1.8353 -1.8149
H 0.2250 -2.2966 0.9933
C -1.3846 -0.0615 -0.2881
SMILES: COC(=O)[C@@H]1[C@@H]2[C@H](CCO)OCS[C@H]2C[C@H]1Cl

43
C14H23N5S
H -2.5262 2.9253 2.1956
N -0.2204 -0.2199 1.2283
H -2.1460 2.1915 -0.1465
H 4.3800 0.9700 -0.2725
H 2.8183 2.8689 -0.3785
H 2.2141 0.8867 0.9062
H 0.7174 2.8345 0.9965
C -2.6470 -3.8854 -0.6290
C -1.8573 1.1556 0.0306
H 0.4561 -0.1708 1.9806
C -0.6348 1.1510 0.9622
C 0.4729 2.0179 0.3174
N -0.9471 1.6626 2.2958
H -0.4281 -1.3354 -0.5300
C 1.3050 -0.0521 -0.7872
S -3.3386 0.3448 0.6899
N 2.6062 2.0004 -0.8528
N -1.5129 2.9737 2.2238
H -3.5050 -0.9983 -1.8423
H 3.0371 -1.2321 -0.3565
C -3.2046 -1.7295 -1.1012
H -2.5553 -2.0281 2.1981
C 3.8376 1.2897 -1.1768
H 4.4149 -0.4846 -2.2501
H -1.6196 1.0123 2.6935
N -2.9955 -2.9721 -1.5392
H 3.0474 0.3862 -2.9450
H 0.7674 0.2942 -1.6771
H -1.6160 0.7147 -0.9370
H 0.1189 2.4690 -0.6121
H -2.4859 -4.8884 -1.0025
C 1.7109 1.2028 -0.0251
H 2.2309 -1.6898 -1.8490
H -2.2155 -4.3896 1.4125
C -2.4955 -3.6053 0.7244
H 0.9246 -1.7624 0.4894
C -2.6939 -2.3041 1.1635
C 0.3706 -0.9143 0.0842
C 2.5327 -0.8325 -1.2435
C -3.0518 -1.3385 0.2293
H -1.2571 3.4572 3.0724
C 3.5022 0.0614 -2.0073
H 4.4891 1.9629 -1.7331
SMILES: NN[C@@]1(CSc2cccnc2)C[C@@H]2NCCC[C@H]2CN1

43
C14H23N5S
H -2.6286 1.7100 0.6119
S -1.1547 -1.5284 -2.1460
C -2.0559 1.0450 3.2467
H -0.5450 -0.8661 4.5793
C -0.1422 -1.2470 -0.6664
H -1.0749 -0.1649 -4.6438
N -0.9044 1.1273 -0.3837
H 1.7197 -0.4880 1.0035
H 1.5354 -0.2371 3.4425
C -1.2696 1.1541 4.5497
H -1.9222 0.9817 5.4067
H -2.8345 1.8090 3.2012
C -0.1986 -0.8000 -4.5958
H 1.3835 -2.9965 -2.5697
C 1.6934 -1.5580 -5.6130
H 2.9146 -2.9613 -4.5383
H -0.7639 -1.6294 0.1422
N 0.6019 -0.7934 -5.6638
C 0.0353 -1.5661 -3.4537
N 1.1866 0.6077 -1.4196
C 0.2434 0.2175 -0.3778
C 2.0191 -2.3575 -4.5215
H -0.6646 2.1609 2.0447
H -0.4600 -0.8516 2.1581
C 1.1708 -2.3727 -3.4265
N 0.7287 0.3731 3.4038
H 1.4498 1.2520 1.0376
H -0.8547 2.1595 4.6430
H -1.4016 0.9857 -1.2577
C 0.9496 0.2875 0.9771
C 0.0061 0.1521 2.1587
H 0.4767 0.2752 5.4659
C -0.1246 0.1526 4.5656
N 1.6289 1.9557 -1.2361
H -2.3302 -0.0216 0.7365
H 0.8940 2.6108 -1.4792
H -2.5597 0.0727 3.2084
C -1.1236 1.1673 2.0486
H 0.7107 0.5170 -2.3134
H 0.7546 -1.8622 -0.7161
C -1.8401 0.9652 0.7276
H 2.4151 2.0922 -1.8538
H 2.3357 -1.5299 -6.4833
SMILES: NN[C@@]1(CSc2cccnc2)C[C@H]2NCCC[C@@H]2CN1

23
C9H12FN
C -3.0398 -0.7646 0.9350
H 2.5331 1.5505 -0.1404
H 1.5885 1.3352 1.3308
H 1.9250 0.4649 -2.2551
H 0.2847 1.1212 -2.1810
H 0.5347 -0.6144 -2.3739
C -1.1348 0.7059 1.0343
C -1.1840 -1.2574 -0.3022
H 2.8518 -0.8756 -0.3255
H -4.0435 -1.0196 1.2455
C -0.4778 -0.1311 0.1384
N -2.4208 -1.5760 0.0740
C 0.9149 0.2821 -1.8863
H 1.4823 -1.9828 -0.4217
C 1.8334 -1.0525 0.0223
H 0.9346 2.2798 -0.0165
C 0.9364 0.1295 -0.3616
H -0.7245 -1.9430 -1.0023
F -3.0740 1.1601 2.2823
C -2.4189 0.3687 1.4193
H 1.8575 -1.1820 1.1043
H -0.6833 1.6001 1.4358
C 1.5245 1.4006 0.2443
SMILES: CC(C)(C)c1cncc(F)c1

20
C9H8O3
C -1.8953 -1.7904 -1.1509
C -0.2840 -0.1937 -0.2099
C 1.3571 1.3499 0.7927
H -2.2312 -1.0925 -1.9045
C 1.8248 3.3982 0.1849
H 0.9541 -0.6513 1.4333
H -0.5682 0.5556 -0.9382
C -0.9438 -1.4729 -0.2569
C 2.6288 3.1353 1.2451
H -3.7990 -4.1464 -2.0119
H 3.3442 3.8072 1.6835
O -3.4477 -3.2517 -2.0981
H 2.7626 1.2379 2.4509
O 1.0432 2.3271 -0.1063
O -2.2561 -4.0157 -0.3584
C 2.3259 1.7991 1.6439
H -0.6584 -2.2263 0.4694
C 0.6660 0.0944 0.7026
C -2.5158 -3.1227 -1.1275
H 1.6929 4.2589 -0.4437
SMILES: O=C(O)/C=C/C=C/c1ccco1

20
C9H8O3
C 0.5633 1.8135 -0.1493
H -0.5168 0.0179 2.5936
H -1.1245 -2.3318 2.2573
C 0.9535 1.6875 -2.2997
C 1.2627 2.9590 -1.9434
H 0.2489 2.1225 1.9120
O 0.5268 0.9754 -1.2254
C -0.4584 -1.0291 0.7135
H 1.6239 3.7329 -2.5959
C -0.2750 0.1376 1.5445
C 1.0098 3.0441 -0.5429
C -1.0568 -3.3653 0.3270
H -0.2412 -0.9696 -0.3434
H -1.5725 -5.1573 0.3671
O -0.8452 -3.3976 -0.8599
H 0.9791 1.1550 -3.2321
C -0.8907 -2.2008 1.2099
C 0.1668 1.3539 1.1542
O -1.4903 -4.4463 1.0147
H 1.1366 3.8986 0.0981
SMILES: O=C(O)/C=C/C=C\c1ccco1